Vibrations, computed (isolated molecules, harmonic)

CC[C@H]1C[C@H](C(F)F)[C@]2(O)CCC[C@]12[N+](=O)[O-], C11H17F2NO3

Harmonic vibrations (cm^-1): 33, 60, 81, 110, 135, 141, 150, 184, 204, 215, 251, 258, 272, 305, 313, 347, 372, 415, 438, 453, 526, 532, 545, 552, 601, 647, 707, 727, 751, 779, 816, 836, 859, 877, 926, 935, 958, 972, 987, 1015, 1026, 1053, 1065, 1079, 1087, 1102, 1134, 1149, 1163, 1171, 1179, 1210, 1232, 1235, 1250, 1274, 1295, 1305, 1317, 1336, 1342, 1353, 1356, 1361, 1371, 1393, 1398, 1409, 1412, 1421, 1428, 1492, 1496, 1498, 1503, 1510, 1516, 1523, 1592, 3027, 3037, 3040, 3068, 3071, 3077, 3080, 3087, 3088, 3100, 3112, 3121, 3122, 3133, 3136, 3148, 3784
Zero-point energy: 745 kJ/mol
Entropy at 298.15 K (vibrations below 60 cm^-1 counted as 60): 522.7 J/(mol K)
Rotational constants (GHz): 0.695, 0.389, 0.358

CO[C@H]1CC[C@H](C(C)C)C1, C9H18O

Harmonic vibrations (cm^-1): 9, 66, 95, 119, 171, 218, 234, 252, 285, 312, 347, 388, 421, 449, 480, 605, 756, 776, 836, 865, 898, 929, 932, 948, 970, 978, 1006, 1018, 1091, 1093, 1139, 1149, 1170, 1186, 1191, 1205, 1222, 1242, 1264, 1292, 1298, 1320, 1336, 1348, 1356, 1364, 1392, 1401, 1404, 1420, 1475, 1482, 1486, 1495, 1499, 1504, 1510, 1512, 1518, 1519, 2994, 2995, 3006, 3020, 3025, 3028, 3030, 3040, 3053, 3068, 3095, 3099, 3101, 3105, 3114, 3116, 3125, 3134
Zero-point energy: 678 kJ/mol
Entropy at 298.15 K (vibrations below 60 cm^-1 counted as 60): 437.6 J/(mol K)
Rotational constants (GHz): 2.188, 0.804, 0.675

C#Cc1ccc2c(C(N)=O)c[nH]c2c1, C11H8N2O

Harmonic vibrations (cm^-1): 60, 72, 113, 146, 168, 233, 275, 327, 365, 408, 431, 448, 450, 470, 517, 537, 546, 613, 618, 626, 643, 663, 678, 754, 768, 780, 816, 834, 872, 881, 954, 972, 1046, 1104, 1109, 1161, 1166, 1228, 1270, 1306, 1337, 1366, 1407, 1433, 1490, 1535, 1583, 1601, 1630, 1673, 1749, 2164, 3193, 3199, 3210, 3272, 3463, 3584, 3684, 3714
Zero-point energy: 435 kJ/mol
Entropy at 298.15 K (vibrations below 60 cm^-1 counted as 60): 444.2 J/(mol K)
Rotational constants (GHz): 1.920, 0.395, 0.329

CC(C)c1cccc(C(C)(C)C)c1, C13H20

Harmonic vibrations (cm^-1): 33, 45, 112, 133, 139, 232, 234, 243, 260, 276, 310, 313, 329, 332, 341, 350, 389, 459, 471, 486, 536, 570, 649, 693, 723, 801, 811, 880, 914, 921, 932, 933, 946, 956, 962, 973, 993, 1016, 1046, 1054, 1092, 1109, 1137, 1140, 1183, 1193, 1242, 1246, 1246, 1298, 1317, 1351, 1351, 1378, 1399, 1401, 1401, 1420, 1429, 1468, 1487, 1490, 1492, 1494, 1497, 1507, 1509, 1512, 1513, 1525, 1531, 1634, 1652, 3027, 3028, 3029, 3031, 3032, 3033, 3101, 3102, 3102, 3107, 3107, 3109, 3114, 3115, 3116, 3118, 3169, 3179, 3194, 3197
Zero-point energy: 780 kJ/mol
Entropy at 298.15 K (vibrations below 60 cm^-1 counted as 60): 480.8 J/(mol K)
Rotational constants (GHz): 1.262, 0.508, 0.429